# Isomers of C4H10O2Si (calculated, isolated molecules, 298.15 K, from a machine-learned potential, ±0.3 kcal/mol)

| isomer | ΔH relative to the lowest isomer listed (kcal/mol) |
| --- | --- |
| CC(=O)C[SiH2]CO | 0.0 |
| C=C[SiH2]OCOC | 1.0 |
| OC/C=C/[C@H](O)[SiH3] | 28.6 |
| COCO/C=C/[SiH3] | 32.8 |
| OCC[C@H]1O[C@@H]1[SiH3] | 36.3 |